Computed reaction enthalpies from bond strengths (gas phase, 298.15 K, bond dissociation enthalpies in kJ/mol, from a machine-learned potential, ±3 kJ/mol):

NCc1c[nH]c2cc(-c3ccccc3)ccc12 + Cl (hydrogen chloride) → NC(Cl)c1c[nH]c2cc(-c3ccccc3)ccc12 + [H][H] (hydrogen): ΔH 37.0 kJ/mol
  broken: C-H in NCc1c[nH]c2cc(-c3ccccc3)ccc12 343.0, Cl-H in Cl (hydrogen chloride) 431.1
  formed: C-Cl in NC(Cl)c1c[nH]c2cc(-c3ccccc3)ccc12 301.7, H-H in [H][H] (hydrogen) 435.4